## Calculated conformers of CC(C)(C)/C=C\[C@@H]1C[C@@H]1Oc1ccccc1 (gas phase, atoms numbered as in the SMILES, hydrogens last, ±0.1 kcal/mol)

conformer	shape	relative energy (kcal/mol)
1	C1-C2-C5-C6 -178°; C5-C6-C7-C8 -151°; C8-C9-O10-C11 -153°; C9-O10-C11-C12 -176°	0.00
2	C1-C2-C5-C6 126°; C5-C6-C7-C8 -163°; C8-C9-O10-C11 -151°; C9-O10-C11-C12 -2°	0.52
3	C1-C2-C5-C6 125°; C5-C6-C7-C8 -165°; C8-C9-O10-C11 -151°; C9-O10-C11-C12 176°	0.53
4	C1-C2-C5-C6 179°; C5-C6-C7-C8 -141°; C8-C9-O10-C11 80°; C9-O10-C11-C12 1°	1.33
5	C1-C2-C5-C6 -1°; C5-C6-C7-C8 153°; C8-C9-O10-C11 84°; C9-O10-C11-C12 177°	2.36